# Calculated reaction thermochemistry (gas phase, 298.15 K, ±0.6 kcal/mol)

| reaction | type | heat of reaction (kcal/mol) |
| --- | --- | --- |
| C=CCOC=O + hydrogen peroxide, OO -> C=CCOC(=O)O + water, O | oxidation of the C(=O)-H group with hydrogen peroxide | -81.3 |
| C=CCC(=O)NCCO + chlorine, ClCl -> C=CCC(=O)NC(Cl)CO + hydrogen chloride, Cl | chlorination of a saturated carbon | -28.5 |
| C=CCC(C=C)SC#N + water, O -> C=CCC(SC#N)C(C)O | addition of water to the C=C bond | -12.9 |